**Computed electron affinities of radicals (isolated molecules, 298.15 K, ±2 kJ/mol)**

| radical | anion | electron affinity (kJ/mol) |
| --- | --- | --- |
| CSCOC(=O)[CH]S(C)(=O)=O | CSCOC(=O)[CH-]S(C)(=O)=O | 322 |
| [CH2]S(=O)(=O)CC(=O)OCSC | [CH2-]S(=O)(=O)CC(=O)OCSC | 251 |